# Geometry (calculated, gas phase, Å, at the energy minimum)

## CN[C@@]1(C(F)F)CCNCC[C@@H]1NN, C8H18F2N4

32
C8H18F2N4
N -1.003 -0.744 -1.871
H 0.117 2.268 0.506
C 1.583 1.636 1.749
F 1.548 2.252 -1.417
N -0.025 -0.957 -2.890
H 0.383 -2.515 1.610
C 1.682 0.910 -1.201
H -2.842 0.400 -0.811
N 0.428 1.384 0.889
H -1.121 -1.555 -1.274
C -0.754 0.420 -1.023
C -2.103 -0.365 1.069
F 2.936 0.731 -0.688
C 0.034 -1.512 1.363
C 0.591 0.443 -0.219
H 1.028 -1.637 -0.533
C 0.972 -0.943 0.308
N -1.353 -1.617 0.912
H 0.623 -1.695 -2.631
H -0.730 1.282 -1.696
H 1.975 -0.901 0.730
H 2.456 2.040 1.235
H -1.761 0.167 1.962
H -2.077 1.597 0.218
C -2.000 0.572 -0.141
H 1.634 0.413 -2.165
H -3.151 -0.625 1.217
H 0.105 -0.903 2.273
H 1.274 2.343 2.518
H -1.810 -2.331 1.461
H 1.879 0.717 2.251
H -0.519 -1.276 -3.712

Rotational constants (GHz): 0.889, 0.632, 0.513

## CN[C@@]1(C(F)F)CCO[C@]2(F)CNCSC[C@@H]21, C10H17F3N2OS

34
C10H17F3N2OS
H -0.704 4.729 0.503
H 2.193 -1.146 -0.420
C -1.177 -1.685 -0.066
O 0.550 -0.425 1.943
H 0.201 -2.373 -3.763
H -0.815 -3.022 -2.466
H 0.947 -3.083 -2.344
H 2.291 -1.528 1.913
C 0.148 0.477 -0.299
F 2.032 1.011 1.029
H 1.414 -2.723 -0.294
H 0.582 1.719 2.956
N 0.180 -1.145 -2.098
H -1.433 -1.325 0.929
H -1.595 0.802 -1.533
H 0.762 -2.420 1.935
N 0.208 3.172 1.521
H 1.133 3.339 1.148
C 0.094 -1.037 -0.648
H -0.986 1.608 2.180
C 0.108 -2.482 -2.684
H -1.906 1.125 0.147
H 0.918 0.875 -0.959
C -0.824 3.658 0.655
C 0.068 1.817 2.000
C 0.666 0.699 1.147
S -0.917 2.970 -1.030
H -1.787 3.489 1.137
H -0.540 -0.573 -2.517
C 1.330 -1.675 -0.018
F -2.244 -1.459 -0.882
F -1.035 -3.040 0.012
C 1.284 -1.572 1.499
C -1.149 1.222 -0.634

Rotational constants (GHz): 0.661, 0.347, 0.284

## CN[C@@]1(/C(N)=N/[C@@H]2CCC[C@H]3[C@H]2C[C@H]3OC)C[C@@H]1C, C15H27N3O

46
C15H27N3O
H 2.238 -3.372 -3.065
C 0.761 0.916 0.098
H 1.492 -4.216 -0.857
H 0.243 2.354 3.242
C -1.315 -3.424 -1.599
H -2.098 -3.902 -2.184
H -0.710 -0.814 -2.911
H -0.729 0.579 -1.927
N -0.221 -0.220 -2.259
H -2.157 1.524 -0.560
H 4.282 -2.072 -2.296
H 0.755 1.565 -0.792
H 2.827 1.359 0.530
C 1.660 2.798 1.646
H -0.457 0.466 1.765
H 1.925 0.659 1.859
H -2.942 3.007 1.281
H -0.941 -4.133 -0.854
C 0.304 2.983 2.352
C 0.529 -0.921 -1.339
H -2.576 0.183 0.538
H 2.477 3.013 2.337
N -0.276 -2.927 -2.493
N 1.021 -0.471 -0.249
C 0.826 -2.323 -1.781
H 1.730 3.539 0.844
H -3.910 0.941 3.979
C -0.723 2.543 1.342
O -2.462 1.707 2.800
H 0.180 4.021 2.667
H -4.065 0.495 2.268
H 0.067 -3.672 -3.082
C 3.300 -1.601 -2.335
H -0.655 3.189 0.459
C -0.521 1.102 0.878
C 1.869 1.396 1.053
C 2.220 -2.645 -2.260
H -4.487 2.137 2.797
C -3.802 1.299 2.960
C -2.005 1.104 0.436
H 3.231 -1.030 -3.261
C 1.738 -3.166 -0.932
H -1.757 -2.583 -1.064
H 2.133 -2.698 -0.042
C -2.217 2.219 1.513
H 3.221 -0.910 -1.498

Rotational constants (GHz): 0.600, 0.217, 0.176

## CN[C@@]1(/C(N)=N/O)c2nnsc2[C@@]1(Br)C(=O)O, C7H8BrN5O3S

25
C7H8BrN5O3S
H 1.743 0.381 -0.850
N -0.337 0.474 2.353
C 0.440 0.007 1.447
C -1.508 0.424 -0.194
C -1.835 -0.735 -0.822
Br -0.511 -2.866 0.582
N 1.723 -0.439 1.643
C -0.049 0.070 0.032
O 0.297 0.367 3.611
H -0.369 0.720 4.203
O 1.577 -1.888 -1.702
C -0.477 -1.341 -0.623
S -3.432 -0.638 -1.322
N -3.561 0.960 -0.672
N 0.816 0.791 -0.878
H 2.034 -1.153 1.001
H -0.101 2.652 -0.630
C 0.892 2.214 -0.546
O -0.318 -1.923 -2.913
H 1.544 2.700 -1.267
H 1.270 2.402 0.463
H 0.308 -2.178 -3.603
N -2.475 1.373 -0.124
C 0.387 -1.741 -1.795
H 1.942 -0.632 2.607

Rotational constants (GHz): 0.384, 0.357, 0.293

## CN[C@@]1(/C(N)=N\O)c2nnsc2[C@]1(Br)C(=O)O, C7H8BrN5O3S

25
C7H8BrN5O3S
N 2.529 1.139 0.462
N -1.478 -1.337 1.164
N 0.482 -1.110 -1.172
H 1.177 -2.571 0.244
H -0.097 -0.713 3.060
H -2.712 0.244 -0.218
H 1.203 -0.065 2.167
C 1.488 -2.038 -0.662
C 0.707 1.945 -0.714
C 0.162 -0.073 -0.229
C 1.303 0.914 -0.067
N 0.215 -0.247 2.224
O -2.847 1.177 0.038
H 1.706 -2.769 -1.436
Br -1.164 0.950 -2.728
O -1.647 3.033 0.199
H -2.826 -2.062 0.069
S 1.748 3.255 -0.660
O -2.126 -1.431 -0.115
C -0.434 -0.590 1.072
C -1.747 1.891 -0.153
N 2.912 2.348 0.209
H 2.405 -1.491 -0.447
C -0.591 1.209 -0.898
H -0.365 -1.609 -1.410

Rotational constants (GHz): 0.416, 0.367, 0.293

## CN[C@@]1(C(N)=O)CC[C@@H]2[C@@H](CCNC[C@@]2(C=O)Nc2cnns2)C1, C15H24N6O2S

48
C15H24N6O2S
C -1.350 -0.331 -3.783
N -0.489 3.260 5.436
H -2.667 -0.499 2.470
C -0.408 3.079 4.095
H 2.328 -1.798 -3.898
H 0.475 1.677 -0.082
C -1.627 -0.859 2.577
H 0.654 1.193 -2.482
C -0.119 0.720 -1.873
C -0.579 0.054 1.960
C 2.567 0.492 0.897
H 2.353 0.977 2.866
H -0.789 -2.154 -4.502
N -0.922 2.249 6.092
H 2.190 -0.182 -3.196
N 1.763 0.739 2.084
H 0.796 -0.405 3.536
H -1.921 -1.259 -5.501
H 0.928 -1.956 -2.006
H -0.163 -2.071 -0.015
S -1.289 0.955 5.039
N 0.552 -1.543 -2.847
H 2.302 0.094 -1.167
H -0.435 2.078 1.744
H 1.220 -0.624 -4.599
C 0.830 -0.316 2.451
H -0.047 3.878 3.467
H 3.022 1.440 0.607
N -0.931 1.429 2.339
H 1.599 -1.117 -0.133
O -1.986 0.696 -3.935
H -1.679 0.559 0.230
O -1.373 -1.905 3.122
H -1.827 -1.922 0.456
H -1.694 -2.346 -1.968
H -2.458 -0.806 -1.588
C -1.510 -1.349 -1.568
C 1.722 -0.040 -0.255
H -0.989 1.374 -1.930
C -1.041 -1.430 -0.117
H 1.113 -1.303 2.074
C -0.819 1.838 3.656
H 3.383 -0.220 1.079
C 1.630 -0.998 -3.662
C -0.769 -0.023 0.421
N -1.362 -1.348 -4.674
C 0.352 0.640 -0.412
C -0.534 -0.618 -2.505

Rotational constants (GHz): 0.519, 0.115, 0.111